Computed electron affinities of radicals (isolated molecules, 298.15 K, ±0.02 eV):

{"radical": "[CH2]S(=O)(=O)Oc1cccc(C)c1", "anion": "[CH2-]S(=O)(=O)Oc1cccc(C)c1", "electron_affinity_ev": 2.691}
{"radical": "Cc1cccc(P([O])(=O)O)c1", "anion": "Cc1cccc(P(=O)([O-])O)c1", "electron_affinity_ev": 4.327}
{"radical": "[CH2]S(=O)(=O)c1cccc(C)c1", "anion": "[CH2-]S(=O)(=O)c1cccc(C)c1", "electron_affinity_ev": 2.335}